Distorted molecules: calculated forces (eV/Å, ±0.009) and positions (Å); atoms in the order of the SMILES, hydrogens last

COC(=O)/C(O)=C\C(=O)CCCO

Energy above the relaxed shape: 0.313 eV

atom  Fx (eV/Å)  Fy (eV/Å)  Fz (eV/Å)  x (Å)   y (Å)   z (Å)
C1    1.842      -0.911     -0.902     -2.115  -1.152  0.951
O2    -1.224     0.392      -0.354     -1.338  -0.008  0.481
C3    1.777      -0.570     1.246      -2.110  1.031   0.069
O4    -0.948     -0.045     -0.310     -3.305  1.059   0.116
C5    1.451      -0.576     -0.805     -1.314  2.228   -0.317
O6    -0.597     -0.057     0.154      -2.091  3.245   -0.734
C7    -2.973     0.430      0.390      0.054   2.284   -0.396
C8    1.337      -0.497     -0.066     0.996   1.264   0.059
O9    -0.277     0.233      0.394      1.612   1.374   1.098
C10   -0.280     -0.516     -0.095     1.387   0.202   -0.925
C11   0.440      -0.996     -1.114     2.341   -0.829  -0.381
C12   -0.614     0.580      -0.484     1.703   -1.782  0.621
O13   0.696      -0.088     -0.053     0.661   -2.580  0.023
H14   -0.883     0.806      -0.101     -1.346  -1.962  1.056
H15   -0.473     0.327      0.891      -2.566  -0.926  1.880
H16   -0.008     0.084      -0.048     -2.863  -1.436  0.219
H17   0.622      0.268      -0.011     -3.017  2.928   -0.642
H18   0.582      0.443      -0.174     0.415   3.238   -0.706
H19   0.384      0.375      -0.298     1.773   0.694   -1.803
H20   -0.863     -0.246     -0.178     0.517   -0.300  -1.289
H21   -0.625     0.648      0.895      2.793   -1.432  -1.235
H22   0.639      0.196      0.537      3.160   -0.314  0.070
H23   0.257      -0.404     0.207      2.460   -2.396  1.076
H24   -0.003     -0.090     0.066      1.213   -1.197  1.396
H25   -0.258     0.212      0.216      1.098   -3.189  -0.588

Bond to hydrogen, length, relaxed length, force on H away from its neighbour:
C1–H14 1.122 1.083 -1.197
C1–H15 1.057 1.087 1.055
C1–H16 1.084 1.086 0.016
O6–H17 0.983 0.968 -0.673
C7–H18 1.066 1.084 0.644
C10–H19 1.078 1.094 0.551
C10–H20 1.068 1.092 0.879
C11–H21 1.139 1.092 -1.262
C11–H22 1.067 1.090 0.812
C12–H23 1.076 1.092 0.499
C12–H24 1.088 1.088 0.000
O13–H25 0.967 0.959 -0.387

C[C@@H](CN)C(F)F

Energy above the relaxed shape: 2.211 eV

atom  Fx (eV/Å)  Fy (eV/Å)  Fz (eV/Å)  x (Å)   y (Å)   z (Å)
C1    0.690      0.517      2.620      -1.092  0.276   1.368
C2    -7.773     -1.079     -7.996     -0.228  -0.102  0.272
C3    2.405      1.157      0.826      0.571   0.898   -0.417
N4    -0.366     -0.310     0.262      1.060   0.576   -1.756
C5    1.071      -0.499     1.075      0.168   -1.495  0.124
F6    1.444      -1.475     0.999      1.077   -1.538  1.141
F7    0.044      0.583      -0.115     -0.780  -2.432  0.410
H8    0.221      -0.067     -0.309     -1.603  1.231   1.266
H9    0.227      -0.133     -0.281     -1.817  -0.466  1.697
H10   -0.501     0.365      1.188      -0.331  0.375   2.140
H11   2.064      0.090      1.889      -1.238  -0.201  -0.725
H12   0.927      0.881      -0.332     1.419   0.873   0.270
H13   -0.146     -0.230     0.102      0.124   1.895   -0.340
H14   -0.019     0.008      0.128      1.870   1.134   -1.983
H15   -0.078     -0.073     0.040      0.354   0.792   -2.448
H16   -0.213     0.266      -0.097     0.678   -1.791  -0.789

Bond to hydrogen, length, relaxed length, force on H away from its neighbour:
C1–H8 1.088 1.088 -0.134
C1–H9 1.088 1.088 -0.145
C1–H10 1.089 1.089 0.525
C2–H11 1.423 1.094 -2.795
C3–H12 1.092 1.092 0.491
C3–H13 1.095 1.095 -0.143
N4–H14 1.009 1.009 -0.040
N4–H15 1.012 1.012 0.011
C5–H16 1.087 1.087 -0.091